Geometry and vibrations (calculated, gas phase, Å, at the energy minimum):

C=C/C=C(\CC#N)C(=O)C(C)=O, C9H9NO2:

Vibrational wavenumbers, cm⁻¹: 30, 39, 46, 86, 122, 132, 152, 184, 233, 281, 302, 353, 360, 388, 412, 440, 550, 589, 628, 672, 740, 776, 889, 934, 946, 958, 966, 996, 1016, 1024, 1046, 1152, 1223, 1256, 1316, 1325, 1336, 1392, 1408, 1462, 1471, 1474, 1474, 1633, 1676, 1700, 1767, 2297, 3052, 3071, 3126, 3128, 3152, 3174, 3183, 3202, 3252
Zero-point energy: 419 kJ/mol
Entropy at 298.15 K (vibrations below 60 cm^-1 counted as 60): 475.7 J/(mol K)
Rotational constants (GHz): 1.172, 0.672, 0.474

21
C9H9NO2
C -0.440 -1.886 -2.864
C 0.145 -0.862 -2.228
C 0.020 -0.690 -0.796
C 0.596 0.302 -0.084
C 1.474 1.363 -0.710
C 0.716 2.277 -1.566
N 0.106 2.975 -2.256
C 0.365 0.455 1.364
O 0.812 1.398 1.993
C -0.441 -0.586 2.155
C -1.348 -0.024 3.207
O -0.275 -1.769 1.965
H -0.351 -2.009 -3.933
H -1.023 -2.618 -2.322
H 0.714 -0.137 -2.794
H -0.578 -1.426 -0.275
H 2.262 0.907 -1.308
H 1.943 1.944 0.082
H -1.840 -0.835 3.733
H -2.087 0.630 2.742
H -0.769 0.590 3.893

C=C/C=C(\CC#N)C(=O)C(F)F, C8H7F2NO:

Vibrational wavenumbers, cm⁻¹: 33, 45, 73, 86, 119, 154, 174, 225, 259, 283, 352, 385, 388, 413, 471, 562, 590, 666, 691, 762, 829, 911, 937, 955, 965, 998, 1015, 1058, 1108, 1149, 1216, 1249, 1320, 1331, 1337, 1377, 1388, 1419, 1464, 1477, 1635, 1680, 1727, 2298, 3069, 3125, 3133, 3153, 3185, 3202, 3253
Zero-point energy: 357 kJ/mol
Entropy at 298.15 K (vibrations below 60 cm^-1 counted as 60): 461.9 J/(mol K)
Rotational constants (GHz): 1.118, 0.695, 0.498

19
C8H7F2NO
C 3.029 -0.258 0.485
C 1.793 0.214 0.697
C 0.690 -0.145 -0.168
C -0.578 0.296 -0.029
C -1.006 1.254 1.061
C -0.927 0.653 2.393
N -0.837 0.177 3.442
C -1.647 -0.121 -0.952
O -2.791 0.277 -0.854
C -1.356 -1.087 -2.106
F -0.432 -0.559 -2.947
F -0.863 -2.261 -1.643
H 3.851 0.008 1.132
H 3.235 -0.925 -0.341
H 1.607 0.869 1.538
H 0.927 -0.821 -0.978
H -0.386 2.149 1.051
H -2.035 1.557 0.877
H -2.273 -1.277 -2.659

C=C/C=C(\CC#N)C(=O)CC#N, C9H8N2O:

Vibrational wavenumbers, cm⁻¹: 32, 43, 59, 86, 125, 140, 166, 210, 274, 346, 355, 356, 383, 400, 423, 499, 562, 599, 670, 720, 827, 896, 923, 946, 958, 963, 965, 1000, 1014, 1047, 1176, 1224, 1248, 1303, 1307, 1327, 1336, 1403, 1462, 1468, 1475, 1637, 1683, 1730, 2298, 2299, 3070, 3074, 3128, 3141, 3153, 3177, 3190, 3253
Zero-point energy: 392 kJ/mol
Entropy at 298.15 K (vibrations below 60 cm^-1 counted as 60): 465.8 J/(mol K)
Rotational constants (GHz): 1.160, 0.704, 0.471

20
C9H8N2O
C -0.485 -1.129 -2.846
C -0.894 -0.584 -1.693
C 0.041 -0.259 -0.637
C -0.286 0.257 0.565
C -1.712 0.552 0.972
C -2.295 1.647 0.196
N -2.748 2.500 -0.439
C 0.742 0.580 1.576
O 0.453 1.089 2.638
C 2.219 0.294 1.279
C 2.497 -1.129 1.106
N 2.700 -2.258 0.962
H 0.561 -1.345 -3.020
H -1.183 -1.371 -3.633
H -1.944 -0.371 -1.542
H 1.080 -0.469 -0.860
H -2.338 -0.331 0.844
H -1.727 0.828 2.025
H 2.787 0.672 2.126
H 2.534 0.828 0.383